Bonds broken and formed, computed (gas phase, 298.15 K, bond dissociation enthalpies in kJ/mol, machine-learned potential, ±2 kJ/mol)

[N-]=[N+]=NC(=O)CC(O)CCN + ClCl -> NCCC(O)Cl + [N-]=[N+]=NC(=O)CCl
Broken: C-C in [N-]=[N+]=NC(=O)CC(O)CCN 332, Cl-Cl in ClCl 242
Formed: C-Cl in NCCC(O)Cl 351, C-Cl in [N-]=[N+]=NC(=O)CCl 312
ΔH = 574 - 663 = -89 kJ/mol

[N-]=[N+]=NCC(O)CC(N)=O + N -> [N-]=[N+]=NCN + NC(=O)CCO
Broken: C-C in [N-]=[N+]=NCC(O)CC(N)=O 327, N-H in N 449
Formed: C-N in [N-]=[N+]=NCN 337, C-H in NC(=O)CCO 394
ΔH = 776 - 731 = 45 kJ/mol

[N-]=[N+]=NCC(O)CCc1ccccc1 + O -> [N-]=[N+]=NCO + OCCCc1ccccc1
Broken: C-C in [N-]=[N+]=NCC(O)CCc1ccccc1 334, O-H in O 496
Formed: C-O in [N-]=[N+]=NCO 374, C-H in OCCCc1ccccc1 395
ΔH = 830 - 769 = 61 kJ/mol

[N-]=[N+]=NCC(O)C[N+](=O)[O-] + O -> [N-]=[N+]=NCO + O=[N+]([O-])CCO
Broken: C-C in [N-]=[N+]=NCC(O)C[N+](=O)[O-] 324, O-H in O 496
Formed: C-O in [N-]=[N+]=NCO 374, C-H in O=[N+]([O-])CCO 395
ΔH = 820 - 769 = 51 kJ/mol